## Bond strengths (computed, isolated molecules, 298.15 K, machine-learned potential, ±0.03 eV)

### CC(C)c1nc2ccc(C(N)=O)cc2[nH]1

bond: radicals formed | bond dissociation enthalpy (eV)
C-C: [CH3] + C[CH]c1nc2ccc(C(N)=O)cc2[nH]1 | 3.356
C-H: C[C](C)c1nc2ccc(C(N)=O)cc2[nH]1 + [H] | 3.687
C-N: CC(C)c1nc2ccc([C]=O)cc2[nH]1 + [NH2] | 4.233
N-H: CC(C)C1=Nc2ccc(C(N)=O)cc2[N]1 + [H] | 4.318
C-H: [CH2]C(C)c1nc2ccc(C(N)=O)cc2[nH]1 + [H] | 4.407
C-C: CC(C)c1nc2cc[c]cc2[nH]1 + N[C]=O | 4.425
C-C: C[CH]C + NC(=O)c1ccc2n[c][nH]c2c1 | 4.678
N-H: CC(C)c1nc2ccc(C([NH])=O)cc2[nH]1 + [H] | 4.776
C-H: CC(C)c1nc2c[c]c(C(N)=O)cc2[nH]1 + [H] | 4.811
C-H: CC(C)c1nc2ccc(C(N)=O)[c]c2[nH]1 + [H] | 4.878
C-H: CC(C)c1nc2[c]cc(C(N)=O)cc2[nH]1 + [H] | 4.970

### CC(C)c1nc2ccc(CN)cc2[nH]1

C-N: [CH2]c1ccc2nc(C(C)C)[nH]c2c1 + [NH2] | 3.158
C-C: [CH3] + C[CH]c1nc2ccc(CN)cc2[nH]1 | 3.311
C-H: CC(C)c1nc2ccc([CH]N)cc2[nH]1 + [H] | 3.496
C-H: C[C](C)c1nc2ccc(CN)cc2[nH]1 + [H] | 3.688
C-C: CC(C)c1nc2cc[c]cc2[nH]1 + [CH2]N | 4.143
N-H: CC(C)C1=Nc2ccc(CN)cc2[N]1 + [H] | 4.220
N-H: CC(C)c1nc2ccc(C[NH])cc2[nH]1 + [H] | 4.346
C-H: [CH2]C(C)c1nc2ccc(CN)cc2[nH]1 + [H] | 4.409
C-C: C[CH]C + NCc1ccc2n[c][nH]c2c1 | 4.644
C-H: CC(C)c1nc2c[c]c(CN)cc2[nH]1 + [H] | 4.890
C-H: CC(C)c1nc2ccc(CN)[c]c2[nH]1 + [H] | 4.913
C-H: CC(C)c1nc2[c]cc(CN)cc2[nH]1 + [H] | 4.954

### CC(C)c1nc2ccc(CO)cc2[nH]1

C-C: [CH3] + C[CH]c1nc2ccc(CO)cc2[nH]1 | 3.303
C-O: [CH2]c1ccc2nc(C(C)C)[nH]c2c1 + [OH] | 3.514
C-H: CC(C)c1nc2ccc([CH]O)cc2[nH]1 + [H] | 3.602
C-H: C[C](C)c1nc2ccc(CO)cc2[nH]1 + [H] | 3.679
N-H: CC(C)C1=Nc2ccc(CO)cc2[N]1 + [H] | 4.236
C-C: CC(C)c1nc2cc[c]cc2[nH]1 + [CH2]O | 4.313
C-H: [CH2]C(C)c1nc2ccc(CO)cc2[nH]1 + [H] | 4.401
O-H: CC(C)c1nc2ccc(C[O])cc2[nH]1 + [H] | 4.535
C-C: C[CH]C + OCc1ccc2n[c][nH]c2c1 | 4.651
C-H: CC(C)c1nc2c[c]c(CO)cc2[nH]1 + [H] | 4.900
C-H: CC(C)c1nc2ccc(CO)[c]c2[nH]1 + [H] | 4.936
C-H: CC(C)c1nc2[c]cc(CO)cc2[nH]1 + [H] | 4.962